A distorted molecule: computed positions (Å) and forces (meV/Å, ±9); atoms in the order of the SMILES, hydrogens last

CO[C@@H](O)/C=C/C(=O)Br:

Energy above the relaxed shape: 3101 meV

| atom | x (Å) | y (Å) | z (Å) | Fx (meV/Å) | Fy (meV/Å) | Fz (meV/Å) |
| --- | --- | --- | --- | --- | --- | --- |
| C1 | -1.749 | -1.821 | 0.044 | -1061 | -4560 | 4506 |
| O2 | -1.060 | -0.710 | 0.386 | 2777 | 1450 | -2158 |
| C3 | -0.016 | -0.549 | -0.725 | 1292 | -3972 | 1481 |
| O4 | -0.557 | -0.402 | -2.031 | -860 | 4766 | 3174 |
| C5 | 1.010 | 0.536 | -0.268 | -1687 | -1354 | -879 |
| C6 | 0.758 | 1.248 | 0.831 | 2374 | -627 | -1309 |
| C7 | 1.664 | 2.259 | 1.364 | -53 | -6359 | -8529 |
| O8 | 1.457 | 2.938 | 2.193 | -2059 | 7129 | 9928 |
| Br9 | 3.010 | 2.534 | 0.181 | 3791 | 1281 | -1823 |
| H10 | -2.193 | -1.790 | -0.842 | -1165 | 142 | -4283 |
| H11 | -2.635 | -1.959 | 0.685 | 309 | 669 | 390 |
| H12 | -1.305 | -2.935 | 0.227 | 142 | 2651 | -653 |
| H13 | 0.434 | -1.697 | -0.770 | -481 | 3045 | 226 |
| H14 | -0.893 | 0.593 | -1.796 | 523 | -3079 | -2065 |
| H15 | 1.902 | 0.713 | -0.885 | -835 | -283 | 210 |
| H16 | 0.062 | 1.023 | 1.517 | -3010 | -903 | 1782 |

Bond to hydrogen, length, relaxed length, force on H away from its neighbour:
C1–H10 0.992 1.089 4353
C1–H11 1.102 1.085 -105
C1–H12 1.213 1.092 -2481
C3–H13 1.234 1.095 -3017
O4–H14 1.076 0.962 -3461
C5–H15 1.099 1.082 -841
C6–H16 1.003 1.081 3511